# Isomers, calculated (gas phase, 298.15 K, ±1.1 kJ/mol)

## C19H24BrNO

| isomer | relative enthalpy (kJ/mol) |
| --- | --- |
| C[C@]12CC[C@H](C=O)CCC[C@@H]1[C@@H](/N=C/c1ccccc1Br)C2 | 0 |
| C[C@]12CC[C@H](C=O)CCC[C@@H]1[C@H](/N=C/c1ccccc1Br)C2 | 6 |
| C[C@]12CC[C@H](C=O)CCC[C@@H]1[C@@H](/N=C\c1ccccc1Br)C2 | 21 |
| C[C@]12CC[C@H](C=O)CCC[C@H]1[C@@H](/N=C\c1ccccc1Br)C2 | 31 |

## C6H7NO2S

| isomer | relative enthalpy (kJ/mol) |
| --- | --- |
| CSC(=O)/C=C\[C@H](O)C#N | 0 |
| CSC(=O)/C=C/[C@H](O)C#N | 2 |